Reaction enthalpies from bond strengths (computed, isolated molecules, 298.15 K, bond dissociation enthalpies in kcal/mol, machine-learned potential, ±0.5 kcal/mol)

C=Cc1nc(SC)cs1 + ammonia, N → methylamine, CN + C=Cc1nc(S)cs1; broken C-S in C=Cc1nc(SC)cs1 67.0, N-H in ammonia, N 107.2; formed C-N in methylamine, CN 84.2, S-H in C=Cc1nc(S)cs1 79.8; ΔH 174.2 - 164.0 = 10.2 kcal/mol

CC(C)CCCBr + chloromethane, CCl → isobutane, CC(C)C + ClCCCBr; broken C-C in CC(C)CCCBr 87.5, C-Cl in chloromethane, CCl 83.6; formed C-C in isobutane, CC(C)C 88.2, C-Cl in ClCCCBr 85.4; ΔH 171.1 - 173.6 = -2.5 kcal/mol